Isomers (computed, isolated molecules, 298.15 K)

C20H36N2S (±1 kcal/mol)

isomer: ΔH relative to the lowest isomer listed (kcal/mol)
- C1CC[C@H]2[C@H](C1)CCSC[C@@H]2NC[C@H]1CCC[C@H]2NCCC[C@H]12: 0.0
- C1CCC[C@H]2[C@@H](CC1)CCCCN2C[C@H]1CCC[C@H]2SCN[C@@H]12: 14.2

C14H24N2OSi (±0.8 kcal/mol)

- CNc1ccc([Si](C)(C)CC(C)C)cc1C(N)=O: 0.0
- CC(=O)NCC(C)(C)c1cnccc1[Si](C)(C)C: 10.9
- CCOC[Si](C)(C)N1CCCCc2cccnc21: 16.7
- CC(=O)C[Si@](C)(CC#N)[C@H]1CCC[C@H]2CCN[C@H]21: 18.2

C11H18O (±0.2 kcal/mol)

- CC(=O)[C@H]1CCCC[C@@H]1C1CC1: 0.0
- CC(=O)[C@H]1CCCC[C@H]1C1CC1: 2.1

C8H13BrO (±0.5 kcal/mol)

- CC(C)CC(=O)/C=C/CBr: 0.0
- CC(C)C/C=C/C(=O)CBr: 1.3
- CC(=O)[C@H](Br)CCC1CC1: 8.6
- C=C[C@H](O/C=C\Br)C(C)C: 25.1
- C=C(C)CC[C@H](Br)[C@H]1CO1: 26.0
- C=CC[C@H](Br)CC[C@@H]1CO1: 29.4
- CC#C[C@H](Br)CCCCO: 30.2
- C#CCCC[C@H](Br)CCO: 30.2
- Br[C@H](CC[C@@H]1CO1)C1CC1: 34.8
- Br[C@H](CCC1CC1)[C@@H]1CO1: 35.6
- CC#CCC[C@H](Br)COC: 36.7
- C#CC[C@H](Br)CCCOC: 40.1

C15H27N3O (±0.3 kcal/mol)

- O=C(N[C@H]1CCNC[C@H]2CCC[C@@H]21)[C@@H]1CCCNC1: 0.0
- O=C(N[C@H]1CCNC[C@H]2CCC[C@H]21)[C@H]1CCCNC1: 0.1
- O=C(N[C@H]1CCNC[C@@H]2CCC[C@H]21)[C@@H]1CCCNC1: 1.5
- O=C(N[C@H]1CCNC[C@@H]2CCC[C@H]21)[C@H]1CCCNC1: 3.7

C6H13BrO2Si (±0.5 kcal/mol)

- C[Si](C)(C)[C@H](CBr)C(=O)O: 0.0
- C[Si](C)(C)[C@H](Br)CC(=O)O: 1.5
- C[Si](C)(C)CC(=O)OCBr: 8.9
- C[Si](C)(C)[C@H](O)C(=O)CBr: 24.5

C6H9N3O (±0.2 kcal/mol)

- NCn1cccc1/C=N/O: 0.0
- NCn1cccc1/C=N\O: 3.5

C12H22O2S (±0.2 kcal/mol)

- CCO[C@]12CCCC[C@@H]1O[C@H](C)CCS2: 0.0
- CCO[C@]12CCCC[C@@H]1O[C@@H](C)CCS2: 2.9
- CCO[C@]12CCCC[C@H]1O[C@H](C)CCS2: 3.9
- CCO[C@]12CCCC[C@H]1O[C@@H](C)CCS2: 4.9